## Geometry (computed, isolated molecules, Å, at the energy minimum)

25
C8H13NO3
H 3.34 -0.48 -1.26
C 0.75 -0.09 -0.02
H 2.55 -1.99 -0.85
H 0.26 -2.20 -0.18
N -1.44 1.81 -1.21
C -2.15 0.19 0.52
O -0.45 2.02 -1.88
H -1.61 -0.94 -1.23
C -0.14 -1.30 0.30
C 0.18 1.18 0.60
H 0.79 0.02 -1.11
H 0.24 1.09 1.69
H 0.78 2.04 0.32
C 2.15 -0.36 0.49
C -1.28 1.41 0.25
H 3.95 -1.44 0.11
H -3.17 0.39 0.19
H -0.12 -1.47 1.38
C -1.58 -1.06 -0.14
O -2.59 1.92 -1.62
C 3.06 -1.13 -0.43
H -2.17 0.05 1.60
H -1.67 2.28 0.78
O 2.51 0.00 1.59
H -2.20 -1.92 0.10
SMILES: CC(=O)[C@H]1CCC[C@H]([N+](=O)[O-])C1

27
C6H13BClNO3S2
C -3.63 0.75 0.88
N 2.44 -0.90 0.28
H -1.09 1.88 1.05
Cl 4.54 0.06 -1.12
H 1.34 -1.62 2.42
H -5.10 1.99 1.18
O -4.37 1.92 0.57
C -1.53 1.85 0.06
H 2.34 1.23 -1.93
O 1.83 -2.39 2.12
H 1.56 -0.15 -2.71
H -1.94 -0.27 0.10
C -2.47 0.66 -0.09
H -3.25 0.79 1.91
H -2.86 0.62 -1.11
H 0.03 -0.44 -0.86
H 3.13 -3.99 0.84
O 3.16 -3.18 0.32
S -0.21 1.93 -1.18
H -4.25 -0.14 0.79
C 0.68 0.43 -0.81
H -2.09 2.78 -0.09
B 2.47 -2.17 0.94
H 3.00 -1.64 -1.56
C 2.89 -0.68 -1.06
C 1.88 0.26 -1.76
S 1.50 0.42 0.82
SMILES: OCCCS[C@H]1C[C@@H](Cl)N(B(O)O)S1

27
C9H14N2O2
H -0.41 1.85 -2.20
H -1.13 -0.43 -1.65
N 0.85 -2.89 0.53
C 0.16 -0.63 0.03
O 1.48 3.23 -0.79
C 1.00 1.97 -0.58
H -2.07 -2.24 -0.29
H -0.38 -1.58 2.50
H 1.60 -0.53 1.63
C -0.38 0.05 -1.04
H -0.12 4.08 -1.81
H 2.33 1.78 1.09
C 1.15 0.00 0.80
H -2.16 -0.33 1.51
N -2.31 -1.33 1.57
H 1.46 4.89 -1.92
H -1.24 -3.05 2.02
C 0.03 1.35 -1.36
H -2.92 -1.49 2.35
C -0.30 -2.04 0.40
H 1.40 -2.84 -0.32
C 0.96 3.92 -1.91
H 0.54 -3.85 0.63
H 1.17 3.39 -2.84
C 1.56 1.28 0.50
C -1.04 -2.02 1.74
O -1.20 -2.55 -0.58
SMILES: COc1ccc([C@](N)(O)CN)cc1